# Reaction thermochemistry (computed, gas phase, 298.15 K, from a machine-learned potential, ±3 kJ/mol)

reaction	type	ΔH (kJ/mol)
COC(=O)c1cnc(C(C)(C)C)cn1 + chlorine (ClCl) = COC(=O)c1cnc(C(C)(C)CCl)cn1 + hydrogen chloride (Cl)	chlorination of a saturated carbon	-121
COC(=O)c1cnc(C(C)(C)C)cn1 + chlorine (ClCl) = COC(=O)c1cnc(C(C)(C)C)c(Cl)n1 + hydrogen chloride (Cl)	chlorination of the aromatic ring	-110
C=C(C)CC(=O)C(C)=O + hydroxylamine (NO) = C=C(C)CC(=O)C(C)=NO + water (O)	oxime formation	-61
C=C(C)CC(=O)C(C)=O + methylamine (CN) = C=C(C)CC(=O)C(C)=NC + water (O)	imine formation with methylamine	-18
O=S(=O)(CCl)NCO + water (O) = O=S(=O)(CO)NCO + hydrogen chloride (Cl)	exchange of chlorine for hydroxyl	2
O=S(=O)(CCl)NCO = O=CNS(=O)(=O)CCl + hydrogen ([H][H])	loss of hydrogen from the alcohol	49